Deprotonation enthalpies, calculated (gas phase, 298.15 K, ±0.5 kcal/mol)

N#Cc1ccc(P(=O)(O)O)o1:

| ion formed | atom | deprotonation enthalpy (kcal/mol) |
| --- | --- | --- |
| N#Cc1ccc(P(=O)([O-])O)o1 | O | 316.3 |

O=P(O)(O)OCC1CCC1:

| ion formed | atom | deprotonation enthalpy (kcal/mol) |
| --- | --- | --- |
| O=P([O-])(O)OCC1CCC1 | O | 328.8 |

CC(=O)NCC(=S)OC(F)(F)F:

| ion formed | atom | deprotonation enthalpy (kcal/mol) |
| --- | --- | --- |
| CC(=O)[N-]CC(=S)OC(F)(F)F | N | 348.4 |
| [CH2-]C(=O)NCC(=S)OC(F)(F)F | C | 368.0 |

CC(=O)Oc1cc(CO)cc(CN)n1:

| ion formed | atom | deprotonation enthalpy (kcal/mol) |
| --- | --- | --- |
| [CH2-]C(=O)Oc1cc(CO)cc(CN)n1 | C | 355.5 |
| CC(=O)Oc1cc(C[O-])cc(CN)n1 | O | 359.5 |
| CC(=O)Oc1cc(CO)cc(C[NH-])n1 | N | 381.4 |

C#CCCC(=O)CC(O)CC#N:

| ion formed | atom | deprotonation enthalpy (kcal/mol) |
| --- | --- | --- |
| C#CCCC(=O)[CH-]C(O)CC#N | C | 342.3 |
| C#CC[CH-]C(=O)CC(O)CC#N | C | 342.9 |
| C#CCCC(=O)CC([O-])CC#N | O | 354.5 |
| [C-]#CCCC(=O)CC(O)CC#N | C | 361.9 |
| C#CCCC(=O)CC(O)[CH-]C#N | C | 365.0 |

CC(=O)NCN=CCC(C)(C)C:

| ion formed | atom | deprotonation enthalpy (kcal/mol) |
| --- | --- | --- |
| CC(=O)[N-]CN=CCC(C)(C)C | N | 355.5 |
| [CH2-]C(=O)NCN=CCC(C)(C)C | C | 370.0 |

CC(=O)OC(C)=Cc1ccc(F)cc1:

| ion formed | atom | deprotonation enthalpy (kcal/mol) |
| --- | --- | --- |
| [CH2-]C(=O)OC(C)=Cc1ccc(F)cc1 | C | 357.7 |

COC(=O)c1cc(C#N)oc1S:

| ion formed | atom | deprotonation enthalpy (kcal/mol) |
| --- | --- | --- |
| COC(=O)c1cc(C#N)oc1[S-] | S | 318.0 |